# Bond dissociation enthalpies, calculated (gas phase, 298.15 K, machine-learned potential, ±2 kJ/mol)

## C=CC(=O)OCC1CC1

bond: radicals formed, bond dissociation enthalpy (kJ/mol)
C-H: [CH]=CC(=O)OCC1CC1 + [H] (hydrogen atom), 469.9
C-H: C=[C]C(=O)OCC1CC1 + [H] (hydrogen atom), 469.5
C-H: C=CC(=O)OCC1[CH]C1 + [H] (hydrogen atom), 455.9
C-H: C=CC(=O)OC[C]1CC1 + [H] (hydrogen atom), 449.2
C-C: [CH]=C (vinyl radical) + O=[C]OCC1CC1, 436.7
C-O: C=C[C]=O + [O]CC1CC1, 416.4
C-C: [CH2]OC(=O)C=C + [CH]1CC1, 412.0
C-H: C=CC(=O)O[CH]C1CC1 + [H] (hydrogen atom), 400.8
C-O: C=CC([O])=O + [CH2]C1CC1, 365.8

## CS(=O)(=O)C1CCSC1

C-H: [CH2]S(=O)(=O)C1CCSC1 + [H] (hydrogen atom), 438.6
C-H: CS(=O)(=O)C1[CH]CSC1 + [H] (hydrogen atom), 411.6
C-H: CS(=O)(=O)[C]1CCSC1 + [H] (hydrogen atom), 405.9
C-H: CS(=O)(=O)C1C[CH]SC1 + [H] (hydrogen atom), 382.9
C-H: CS(=O)(=O)C1[CH]SCC1 + [H] (hydrogen atom), 370.3
C-S: [CH3] (methyl radical) + O=[S](=O)C1CCSC1, 297.4
C-S: C[S](=O)=O + [CH]1CCSC1, 292.1

## NCC[N+](=O)[O-]

N-H: [NH]CC[N+](=O)[O-] + [H] (hydrogen atom), 422.6
C-H: NC[CH][N+](=O)[O-] + [H] (hydrogen atom), 405.6
C-H: N[CH]C[N+](=O)[O-] + [H] (hydrogen atom), 374.6
C-N: [NH2] (amino radical) + [CH2]C[N+](=O)[O-], 365.3
C-C: [CH2]N + [CH2][N+](=O)[O-], 350.9
C-N: [CH2]CN + O=[N+][O-], 262.0